# Conformers (computed, isolated molecules, atoms numbered as in the SMILES, hydrogens last, ±0.1 kcal/mol)

## NC(=O)/C(=C\CCO)C1CC1

conformer	shape	energy above the lowest (kcal/mol)
1	H12-N1-C2-O3 -178°; N1-C2-C4-C5 -153°; C4-C5-C6-C7 -99°; C5-C6-C7-O8 59°; C6-C7-O8-H19 27°; hydrogen bond O8-H···O3 1.88 Å	0.00
2	H12-N1-C2-O3 168°; N1-C2-C4-C5 -156°; C4-C5-C6-C7 -96°; C5-C6-C7-O8 58°; C6-C7-O8-H19 30°; hydrogen bond O8-H···O3 1.90 Å	0.75
3	H12-N1-C2-O3 -6°; N1-C2-C4-C5 -159°; C4-C5-C6-C7 -92°; C5-C6-C7-O8 -59°; C6-C7-O8-H19 77°	3.50

## C=Cc1nc(NC(C)=O)cs1

conformer	shape	energy above the lowest (kcal/mol)
1	C1-C2-C3-N4 -179°; N4-C5-N6-C7 -180°; C5-N6-C7-C8 178°	0.00
2	C1-C2-C3-N4 0°; N4-C5-N6-C7 -180°; C5-N6-C7-C8 179°	0.19
3	C1-C2-C3-N4 -180°; N4-C5-N6-C7 179°; C5-N6-C7-C8 1°	4.51
4	C1-C2-C3-N4 0°; N4-C5-N6-C7 -180°; C5-N6-C7-C8 0°	4.61
5	C1-C2-C3-N4 1°; N4-C5-N6-C7 -12°; C5-N6-C7-C8 2°	5.21

## C=CCC(=O)C(=O)S

conformer	shape	energy above the lowest (kcal/mol)
1	C1-C2-C3-C4 127°; C2-C3-C4-O5 4°; C3-C4-C6-O7 1°; C4-C6-S8-H14 0°	0.00
2	C1-C2-C3-C4 -103°; C2-C3-C4-O5 110°; C3-C4-C6-O7 -5°; C4-C6-S8-H14 1°	0.06
3	C1-C2-C3-C4 107°; C2-C3-C4-O5 92°; C3-C4-C6-O7 -7°; C4-C6-S8-H14 1°	0.16
4	C1-C2-C3-C4 22°; C2-C3-C4-O5 -101°; C3-C4-C6-O7 9°; C4-C6-S8-H14 -2°	1.06

## c1ccc(C[C@H]2CCN=N2)cc1

conformer	shape	energy above the lowest (kcal/mol)
1	C3-C4-C5-C6 -80°; C4-C5-C6-C7 -50°	0.00
2	C3-C4-C5-C6 -74°; C4-C5-C6-C7 -51°	0.72
3	C3-C4-C5-C6 78°; C4-C5-C6-C7 65°	0.96
4	C3-C4-C5-C6 -94°; C4-C5-C6-C7 172°	1.82

## CS[C@H]1CCC=C1C(C)C

conformer	shape	energy above the lowest (kcal/mol)
1	C1-S2-C3-C4 -59°; C6-C7-C8-C9 -117°	0.00
2	C1-S2-C3-C4 77°; C6-C7-C8-C9 9°	0.68
3	C1-S2-C3-C4 -60°; C6-C7-C8-C9 -146°	1.26
4	C1-S2-C3-C4 75°; C6-C7-C8-C9 112°	2.10

## COc1ccc([C@H](CC(F)(F)F)C(=O)O)cc1

conformer	shape	energy above the lowest (kcal/mol)
1	C1-O2-C3-C4 0°; C5-C6-C7-C8 -119°; C6-C7-C8-C9 162°; C7-C8-C9-F10 175°; C6-C7-C13-O14 85°	0.00
2	C1-O2-C3-C4 0°; C5-C6-C7-C8 -117°; C6-C7-C8-C9 71°; C7-C8-C9-F10 55°; C6-C7-C13-O14 101°	0.49
3	C1-O2-C3-C4 180°; C5-C6-C7-C8 -117°; C6-C7-C8-C9 67°; C7-C8-C9-F10 171°; C6-C7-C13-O14 100°	0.59
4	C1-O2-C3-C4 179°; C5-C6-C7-C8 56°; C6-C7-C8-C9 167°; C7-C8-C9-F10 -62°; C6-C7-C13-O14 -97°	1.25
5	C1-O2-C3-C4 0°; C5-C6-C7-C8 -122°; C6-C7-C8-C9 71°; C7-C8-C9-F10 175°; C6-C7-C13-O14 -95°	1.94